Bond lengths and angles (calculated, isolated molecules, atoms numbered as in the SMILES, hydrogens last):

CSC/N=C\OC(C)=O:

| bond | length (Å) |
| --- | --- |
| C1-S2 | 1.802 |
| S2-C3 | 1.805 |
| C3-N4 | 1.454 |
| N4=C5 | 1.258 |
| C5-O6 | 1.381 |
| O6-C7 | 1.375 |
| C7-C8 | 1.495 |
| C7=O9 | 1.196 |
| C1-H10 | 1.086 |
| C1-H11 | 1.088 |
| C1-H12 | 1.087 |
| C3-H13 | 1.090 |
| C3-H14 | 1.087 |
| C5-H15 | 1.080 |
| C8-H16 | 1.088 |
| C8-H17 | 1.088 |
| C8-H18 | 1.084 |

| angle | value (degrees) |
| --- | --- |
| C1-S2-C3 | 98.9 |
| S2-C3-N4 | 112.3 |
| C3-N4-C5 | 118.3 |
| N4-C5-O6 | 122.4 |
| C5-O6-C7 | 117.3 |
| O6-C7-C8 | 109.9 |
| O6-C7-O9 | 123.5 |
| C8-C7-O9 | 126.7 |

CSC/N=C/Oc1ccccc1:

| bond | length (Å) |
| --- | --- |
| C1-S2 | 1.801 |
| S2-C3 | 1.805 |
| C3-N4 | 1.445 |
| N4=C5 | 1.259 |
| C5-O6 | 1.349 |
| O6-C7 | 1.394 |
| C7:C8 | 1.387 |
| C8:C9 | 1.389 |
| C9:C10 | 1.392 |
| C10:C11 | 1.389 |
| C11:C12 | 1.392 |
| C12:C7 | 1.383 |
| C1-H13 | 1.087 |
| C1-H14 | 1.088 |
| C1-H15 | 1.087 |
| C3-H16 | 1.089 |
| C3-H17 | 1.095 |
| C5-H18 | 1.089 |
| C8-H19 | 1.080 |
| C9-H20 | 1.081 |
| C10-H21 | 1.080 |
| C11-H22 | 1.080 |
| C12-H23 | 1.080 |

| angle | value (degrees) |
| --- | --- |
| C1-S2-C3 | 98.5 |
| S2-C3-N4 | 111.4 |
| C3-N4-C5 | 116.4 |
| N4-C5-O6 | 123.8 |
| C5-O6-C7 | 116.9 |
| O6-C7-C8 | 120.0 |
| O6-C7-C12 | 118.2 |
| C8-C7-C12 | 121.7 |
| C7-C8-C9 | 118.8 |
| C8-C9-C10 | 120.4 |
| C9-C10-C11 | 119.9 |
| C10-C11-C12 | 120.2 |
| C11-C12-C7 | 119.0 |

CSC/N=C\Oc1ccccc1:

| bond | length (Å) |
| --- | --- |
| C1-S2 | 1.802 |
| S2-C3 | 1.805 |
| C3-N4 | 1.453 |
| N4=C5 | 1.260 |
| C5-O6 | 1.363 |
| O6-C7 | 1.382 |
| C7:C8 | 1.388 |
| C8:C9 | 1.389 |
| C9:C10 | 1.392 |
| C10:C11 | 1.389 |
| C11:C12 | 1.392 |
| C12:C7 | 1.389 |
| C1-H13 | 1.087 |
| C1-H14 | 1.086 |
| C1-H15 | 1.088 |
| C3-H16 | 1.091 |
| C3-H17 | 1.088 |
| C5-H18 | 1.085 |
| C8-H19 | 1.080 |
| C9-H20 | 1.081 |
| C10-H21 | 1.080 |
| C11-H22 | 1.081 |
| C12-H23 | 1.081 |

| angle | value (degrees) |
| --- | --- |
| C1-S2-C3 | 98.7 |
| S2-C3-N4 | 112.3 |
| C3-N4-C5 | 117.5 |
| N4-C5-O6 | 123.8 |
| C5-O6-C7 | 117.1 |
| O6-C7-C8 | 117.0 |
| O6-C7-C12 | 121.6 |
| C8-C7-C12 | 121.3 |
| C7-C8-C9 | 119.1 |
| C8-C9-C10 | 120.4 |
| C9-C10-C11 | 119.8 |
| C10-C11-C12 | 120.4 |
| C11-C12-C7 | 119.0 |

CSC/N=C/S:

| bond | length (Å) |
| --- | --- |
| C1-S2 | 1.800 |
| S2-C3 | 1.802 |
| C3-N4 | 1.450 |
| N4=C5 | 1.266 |
| C5-S6 | 1.748 |
| C1-H7 | 1.088 |
| C1-H8 | 1.086 |
| C1-H9 | 1.087 |
| C3-H10 | 1.089 |
| C3-H11 | 1.095 |
| C5-H12 | 1.094 |
| S6-H13 | 1.339 |

| angle | value (degrees) |
| --- | --- |
| C1-S2-C3 | 98.8 |
| S2-C3-N4 | 111.9 |
| C3-N4-C5 | 116.2 |
| N4-C5-S6 | 123.5 |

CSC/N=C\S:

| bond | length (Å) |
| --- | --- |
| C1-S2 | 1.802 |
| S2-C3 | 1.806 |
| C3-N4 | 1.450 |
| N4=C5 | 1.267 |
| C5-S6 | 1.771 |
| C1-H7 | 1.086 |
| C1-H8 | 1.087 |
| C1-H9 | 1.088 |
| C3-H10 | 1.087 |
| C3-H11 | 1.095 |
| C5-H12 | 1.084 |
| S6-H13 | 1.336 |

| angle | value (degrees) |
| --- | --- |
| C1-S2-C3 | 98.4 |
| S2-C3-N4 | 113.1 |
| C3-N4-C5 | 118.2 |
| N4-C5-S6 | 126.0 |

CSC/N=C/c1ccco1:

| bond | length (Å) |
| --- | --- |
| C1-S2 | 1.801 |
| S2-C3 | 1.804 |
| C3-N4 | 1.445 |
| N4=C5 | 1.274 |
| C5-C6 | 1.447 |
| C6:C7 | 1.362 |
| C7:C8 | 1.425 |
| C8:C9 | 1.358 |
| C9:O10 | 1.355 |
| O10:C6 | 1.365 |
| C1-H11 | 1.086 |
| C1-H12 | 1.088 |
| C1-H13 | 1.087 |
| C3-H14 | 1.090 |
| C3-H15 | 1.095 |
| C5-H16 | 1.094 |
| C7-H17 | 1.075 |
| C8-H18 | 1.075 |
| C9-H19 | 1.074 |

| angle | value (degrees) |
| --- | --- |
| C1-S2-C3 | 98.8 |
| S2-C3-N4 | 111.6 |
| C3-N4-C5 | 116.2 |
| N4-C5-C6 | 121.4 |
| C5-C6-C7 | 133.8 |
| C5-C6-O10 | 116.0 |
| C7-C6-O10 | 110.2 |
| C6-C7-C8 | 106.2 |
| C7-C8-C9 | 106.1 |
| C8-C9-O10 | 110.8 |
| C9-O10-C6 | 106.7 |